Calculated tautomeric equilibria (isolated molecules, 298.15 K, ±0.016 eV)

tautomer A,tautomer B,ΔH (A to B) (eV),ΔG (A to B) (eV),B at equilibrium (%)
NCC=C(O)CC=O,NCCC(=O)C=CO,-0.450,-0.413,>99
NCCC(=O)CC=O,NCCC(=O)C=CO,-0.193,-0.158,>99
NCCC(O)=CC=O,NCCC(=O)C=CO,-0.055,-0.047,86
NCC=C(O)C=CO,NCCC(=O)C=CO,-0.485,-0.498,>99